**Calculated bond dissociation enthalpy by substituent (gas phase, 298.15 K, machine-learned potential, ±0.6 kcal/mol)**

substituent: molecule | product | bond dissociation enthalpy (kcal/mol)
amino: Nc1ccc(-c2ccccc2)cc1 | Nc1c[c]c(-c2ccccc2)cc1 + [H] | 112.3
fluoro: Fc1ccc(-c2ccccc2)cc1 | Fc1c[c]c(-c2ccccc2)cc1 + [H] | 112.9
peroxycarboxy: O=C(OO)c1ccc(-c2ccccc2)cc1 | O=C(OO)c1c[c]c(-c2ccccc2)cc1 + [H] | 113.0
nitrooxy: O=[N+]([O-])Oc1ccc(-c2ccccc2)cc1 | O=[N+]([O-])Oc1c[c]c(-c2ccccc2)cc1 + [H] | 113.1
cyano: N#Cc1ccc(-c2ccccc2)cc1 | N#Cc1c[c]c(-c2ccccc2)cc1 + [H] | 113.2

ethyl: CCc1cccnc1Br | CCc1c[c]cnc1Br + [H] | 113.8
hydroxymethyl: OCc1cccnc1Br | OCc1c[c]cnc1Br + [H] | 113.8
vinyl: C=Cc1cccnc1Br | C=Cc1c[c]cnc1Br + [H] | 113.9
acetyl: CC(=O)c1cccnc1Br | CC(=O)c1c[c]cnc1Br + [H] | 114.2
nitro: O=[N+]([O-])c1cccnc1Br | O=[N+]([O-])c1c[c]cnc1Br + [H] | 114.8

acetoxy: CC(=O)OCNS(=O)(=O)c1cccc(C(=O)O)c1 | CC(=O)OCNS(=O)(=O)c1[c]c(C(=O)O)ccc1 + [H] | 113.3
acetamido: CC(=O)NCNS(=O)(=O)c1cccc(C(=O)O)c1 | CC(=O)NCNS(=O)(=O)c1[c]c(C(=O)O)ccc1 + [H] | 114.1
cyclopropyl: O=C(O)c1cccc(S(=O)(=O)NCC2CC2)c1 | O=C(O)c1[c]c(S(=O)(=O)NCC2CC2)ccc1 + [H] | 115.1
cyano: N#CCNS(=O)(=O)c1cccc(C(=O)O)c1 | N#CCNS(=O)(=O)c1[c]c(C(=O)O)ccc1 + [H] | 115.4
bromo: O=C(O)c1cccc(S(=O)(=O)NCBr)c1 | O=C(O)c1[c]c(S(=O)(=O)NCBr)ccc1 + [H] | 115.8